Calculated enthalpies of isomers (isolated molecules, 298.15 K):

C9H9F (±0.5 kcal/mol)

isomer,relative enthalpy (kcal/mol)
C/C=C/c1cccc(F)c1,0.0
C/C=C/c1ccc(F)cc1,0.5
FC/C=C/c1ccccc1,4.2
C=CCc1cccc(F)c1,4.6
C=Cc1cccc(CF)c1,4.7
C=Cc1ccc(CF)cc1,4.8
C=C[C@@H](F)c1ccccc1,6.1
Fc1cccc(C2CC2)c1,9.8

C6H7N3O2S (±0.2 kcal/mol)

isomer,relative enthalpy (kcal/mol)
OCO/N=C/c1cnc(S)cn1,0.0
OCO/N=C\c1cnc(S)cn1,1.1

C7H8N2O2 (±0.5 kcal/mol)

isomer,relative enthalpy (kcal/mol)
NC(=O)[C@@H](O)c1ccccn1,0.0
N[C@@H](C(=O)O)c1ccccn1,2.3
C=Cc1cnc(C(=O)O)n1C,13.7
COC(=O)Cc1ccncn1,14.7
NNc1ccc(C(=O)O)cc1,19.0
COC(=O)Cc1cnccn1,19.5
CNc1cc(O)cnc1C=O,19.9
NC(=O)c1ccc(NO)cc1,35.6
COC(=O)c1cnncc1C,36.1
CC(=O)c1cncc(NO)c1,54.5
COc1cccc(/C=N/O)n1,55.5
CO/C(=N/O)c1ccccn1,60.5

C6H8O2 (±0.4 kcal/mol)

isomer,relative enthalpy (kcal/mol)
CC(=O)O[C@@H]1C=CC1,0.0
CCOc1ccoc1,0.5

C7H13NO4S (±0.6 kcal/mol)

isomer,relative enthalpy (kcal/mol)
CN(C)/C=C/C(=O)OCS(C)(=O)=O,0.0
COC(CCC#N)(OC)S(C)(=O)=O,14.0
CC(C)/C=N/OC(=O)CS(C)(=O)=O,18.8

C5H7NOS (±0.18 kcal/mol)

isomer,relative enthalpy (kcal/mol)
C#CC/N=C/[S@@](C)=O,0.0
C#CC/N=C\[S@@](C)=O,1.3

C9H16O2Si (±0.5 kcal/mol)

isomer,relative enthalpy (kcal/mol)
CC#CC[C@@H](C(=O)O)[Si](C)(C)C,0.0
C=CC(=O)CCC(=O)[Si](C)(C)C,2.9
CC#C[C@@H](C[Si](C)(C)C)C(=O)O,4.3

C15H27NO (±0.3 kcal/mol)

isomer,relative enthalpy (kcal/mol)
CC(C)[C@@H]1C[C@@H]2OCCCC[C@]23CC[C@]3(N)C1,0.0
CC(C)[C@@H]1C[C@H]2OCCCC[C@@]23CC[C@@]3(N)C1,0.4
CC(C)[C@@H]1C[C@@H]2OCCCC[C@@]23CC[C@@]3(N)C1,0.8
CC(C)[C@@H]1C[C@@H]2OCCCC[C@@]23CC[C@]3(N)C1,12.8